Geometry (calculated, gas phase, Å, at the energy minimum)

15
C4H7N3S
N -0.71 -0.64 -0.37
N -1.51 1.16 0.63
C 0.31 0.30 -0.23
H 2.35 -1.03 0.92
H -2.16 1.77 1.09
H 0.29 2.34 0.66
H 1.71 -1.97 -0.22
C -0.17 1.42 0.39
S -3.37 -0.79 0.27
N 2.31 -1.17 -0.08
C -1.77 -0.08 0.16
C 1.69 -0.01 -0.71
H -2.95 -1.97 -0.19
H 1.66 -0.18 -1.78
H 2.33 0.86 -0.54
SMILES: NCc1c[nH]c(S)n1

14
C4H6BrN3
H -0.42 2.24 0.10
H 0.57 1.56 -1.96
H -0.98 1.83 -2.36
H -1.81 1.26 -0.32
N -0.38 1.24 -1.82
N 0.15 0.12 1.62
Br 1.18 -1.74 3.49
H 0.99 -2.86 0.43
C -0.73 1.32 -0.40
C 0.64 -1.15 1.81
N 0.17 -0.99 -0.29
C 0.67 -1.86 0.65
C -0.12 0.17 0.33
H 0.06 -1.14 -1.28
SMILES: NCc1nc(Br)c[nH]1

17
C5H7N3O2
H 1.25 -2.26 -0.49
O -2.85 0.40 2.13
H 0.90 0.60 -1.85
N -0.59 -0.28 0.79
H 3.33 -1.49 -1.01
C -2.66 1.08 0.98
C -0.92 1.19 -0.89
H -2.10 -0.21 2.22
C 1.55 -1.32 -0.02
H 1.76 -1.54 1.02
C -1.42 0.69 0.28
H 3.16 -0.08 -0.23
C 0.40 -0.37 -0.07
N 0.24 0.50 -1.10
N 2.67 -0.77 -0.78
H -1.29 1.95 -1.56
O -3.43 1.91 0.59
SMILES: NCc1nc(C(=O)O)c[nH]1

16
C4H8N4
C -0.40 0.15 -0.01
H 2.37 -1.33 -0.72
N 0.48 -0.31 -0.92
H 1.29 -1.14 3.04
N -0.02 -0.11 1.23
N -1.51 1.44 -1.72
H -2.41 1.69 -2.10
C 1.17 -0.78 1.09
H -1.96 1.51 0.39
H -0.98 2.30 -1.64
C -1.67 0.82 -0.40
H 2.33 -2.06 2.14
C 1.51 -0.92 -0.23
H 0.37 -0.19 -1.91
N 1.89 -1.16 2.23
H -2.47 0.08 -0.48
SMILES: NCc1nc(N)c[nH]1

14
C4H5N3O2
N -2.55 0.48 0.13
N 0.97 0.97 0.18
O 1.56 -2.57 -0.24
H -2.96 1.31 -0.26
N -0.47 -0.69 -0.05
C -0.28 1.53 0.23
H 0.59 -2.58 -0.25
H -0.44 2.58 0.37
O 3.08 -0.94 -0.05
C 0.81 -0.35 0.01
H 1.86 1.43 0.25
C 1.93 -1.29 -0.09
H -2.93 -0.35 -0.30
C -1.16 0.47 0.08
SMILES: Nc1c[nH]c(C(=O)O)n1

14
C4H4F3N3
C -0.68 -0.56 1.24
H -1.41 -1.63 -0.47
F 1.30 -0.41 -2.69
C -0.04 -0.07 -0.80
H 0.82 0.72 3.15
H -1.21 -1.06 2.02
N 0.68 1.24 2.30
F -0.32 0.97 -2.88
F -0.72 -1.14 -2.74
C 0.06 -0.15 -2.29
N 0.61 0.77 -0.04
C 0.22 0.48 1.23
N -0.83 -0.90 -0.09
H 1.53 1.74 2.05
SMILES: Nc1c[nH]c(C(F)(F)F)n1